**Calculated heats of reaction (isolated molecules, 298.15 K, ±0.6 to 1.2 kcal/mol)**

| reaction | type | ΔH (kcal/mol) | Gibbs energy of reaction (kcal/mol) |
| --- | --- | --- | --- |
| CCCNC(=O)C(N)CO ⇌ C=C(N)C(=O)NCCC + water (O) | loss of water | 5.8 | -5.9 |
| CCCNC(=O)C(N)CO + chlorine (ClCl) ⇌ CCC(Cl)NC(=O)C(N)CO + hydrogen chloride (Cl) | chlorination of a saturated carbon | -32.0 | -31.3 |
| CCCNC(=O)C(N)CO + chlorine (ClCl) ⇌ NC(CO)C(=O)NCCCCl + hydrogen chloride (Cl) | chlorination of a saturated carbon | -27.3 | -26.9 |
| CCCNC(=O)C(N)CO + water (O) ⇌ CCCN + NC(CO)C(=O)O | hydrolysis of the C(=O)-N bond | 9.6 | 8.0 |
| CC(=O)OCNC(=O)NCOC(C)=O + water (O) ⇌ acetic acid (CC(=O)O) + CC(=O)OCNC(=O)NCO | hydrolysis of the C(=O)-O bond | 2.4 | 0.3 |
| CC(=O)OCNC(=O)NCOC(C)=O + chlorine (ClCl) ⇌ CC(=O)OCNC(=O)NC(Cl)OC(C)=O + hydrogen chloride (Cl) | chlorination of a saturated carbon | -26.2 | -26.2 |
| CC(=O)OCNC(=O)NCOC(C)=O + water (O) ⇌ CC(=O)OCN + CC(=O)OCNC(=O)O | hydrolysis of the C(=O)-N bond | 3.9 | 0.8 |
| CC(=O)OCNC(=O)NCOC(C)=O + chlorine (ClCl) ⇌ CC(=O)OCNC(=O)NCOC(=O)CCl + hydrogen chloride (Cl) | chlorination of a saturated carbon | -22.0 | -21.3 |
| CC(C)(C)c1cccc2ccc(C#N)cc12 + water (O) ⇌ CC(C)(C)c1cccc2ccc(C(N)=O)cc12 | addition of water to the C≡N bond | -17.6 | -6.2 |
| CC(C)(C)c1cccc2ccc(C#N)cc12 + methane (C) ⇌ ethane (CC) + CC(C)c1cccc2ccc(C#N)cc12 | exchange of groups with methane | -0.2 | -1.7 |
| CC(C)(C)c1cccc2ccc(C#N)cc12 + nitric acid (O[N+](=O)[O-]) ⇌ CC(C)(C)c1c([N+](=O)[O-])ccc2ccc(C#N)cc12 + water (O) | nitration of the aromatic ring with nitric acid | -19.3 | -17.6 |
| CC(C)(C)c1cccc2ccc(C#N)cc12 + chlorine (ClCl) ⇌ CC(C)(CCl)c1cccc2ccc(C#N)cc12 + hydrogen chloride (Cl) | chlorination of a saturated carbon | -27.6 | -26.9 |
| CC(=O)OCNS(=O)(=O)c1cccc(Br)c1 + nitric acid (O[N+](=O)[O-]) ⇌ CC(=O)OCNS(=O)(=O)c1ccc([N+](=O)[O-])c(Br)c1 + water (O) | nitration of the aromatic ring with nitric acid | -22.1 | -20.8 |
| CC(=O)OCNS(=O)(=O)c1cccc(Br)c1 + water (O) ⇌ acetic acid (CC(=O)O) + O=S(=O)(NCO)c1cccc(Br)c1 | hydrolysis of the C(=O)-O bond | 4.1 | 1.8 |
| CC(=O)OCNS(=O)(=O)c1cccc(Br)c1 + chlorine (ClCl) ⇌ CC(=O)OCNS(=O)(=O)c1cc(Cl)cc(Br)c1 + hydrogen chloride (Cl) | chlorination of the aromatic ring | -24.9 | -24.8 |
| CC(=O)OCNS(=O)(=O)c1cccc(Br)c1 + nitric acid (O[N+](=O)[O-]) ⇌ CC(=O)OCNS(=O)(=O)c1cccc(Br)c1[N+](=O)[O-] + water (O) | nitration of the aromatic ring with nitric acid | -17.4 | -16.0 |
| CC=CC(=O)CSC + hydrogen peroxide (OO) ⇌ CC=CC(=O)CS(C)=O + water (O) | oxidation of the sulfur atom with hydrogen peroxide | -52.1 | -49.9 |
| CC=CC(=O)CSC + methanol (CO) ⇌ CC=CC(O)(CSC)OC | addition of methanol to the carbonyl group | -5.6 | 7.5 |
| CC=CC(=O)CSC + water (O) ⇌ CC=CC(O)(O)CSC | hydration of the carbonyl group | -4.5 | 7.5 |
| CC=CC(=O)CSC + methane (C) ⇌ CC=CC(C)=O + dimethyl sulfide (CSC) | exchange of groups with methane | 3.2 | 1.3 |
| CCC(COC)OC(C)=O + chlorine (ClCl) ⇌ COCC(CCCl)OC(C)=O + hydrogen chloride (Cl) | chlorination of a saturated carbon | -28.6 | -27.4 |
| CCC(COC)OC(C)=O + methane (C) ⇌ ethane (CC) + CCC(COC)OC=O | exchange of groups with methane | 9.9 | 9.7 |
| CCC(COC)OC(C)=O + water (O) ⇌ acetic acid (CC(=O)O) + CCC(O)COC | hydrolysis of the C(=O)-O bond | 1.6 | 0.6 |
| CCC(COC)OC(C)=O + chlorine (ClCl) ⇌ COCC(OC(C)=O)C(C)Cl + hydrogen chloride (Cl) | chlorination of a saturated carbon | -30.4 | -29.3 |
| CS(=O)(=O)c1ccc(OCc2nnc([N+](=O)[O-])nc2N)cc1 + nitric acid (O[N+](=O)[O-]) ⇌ CS(=O)(=O)c1ccc(OCc2nnc([N+](=O)[O-])nc2N)c([N+](=O)[O-])c1 + water (O) | nitration of the aromatic ring with nitric acid | -25.5 | -23.6 |
| CS(=O)(=O)c1ccc(OCc2nnc([N+](=O)[O-])nc2N)cc1 + 3 hydrogen ([H][H]) ⇌ CS(=O)(=O)c1ccc(OCc2nnc(N)nc2N)cc1 + 2 water (O) | reduction of the nitro group with hydrogen | -127.8 | -124.5 |
| CS(=O)(=O)c1ccc(OCc2nnc([N+](=O)[O-])nc2N)cc1 + chlorine (ClCl) ⇌ CS(=O)(=O)c1ccc(OCc2nnc([N+](=O)[O-])nc2N)c(Cl)c1 + hydrogen chloride (Cl) | chlorination of the aromatic ring | -26.5 | -26.0 |
| CS(=O)(=O)c1ccc(OCc2nnc([N+](=O)[O-])nc2N)cc1 + chlorine (ClCl) ⇌ Nc1nc([N+](=O)[O-])nnc1COc1ccc(S(=O)(=O)CCl)cc1 + hydrogen chloride (Cl) | chlorination of a saturated carbon | -22.9 | -22.0 |
| N#Cc1cccc(C(=O)NCBr)c1 + water (O) ⇌ N#Cc1cccc(C(=O)O)c1 + NCBr | hydrolysis of the C(=O)-N bond | 0.5 | -1.1 |
| N#Cc1cccc(C(=O)NCBr)c1 + chlorine (ClCl) ⇌ N#Cc1cc(Cl)cc(C(=O)NCBr)c1 + hydrogen chloride (Cl) | chlorination of the aromatic ring | -27.5 | -26.9 |
| N#Cc1cccc(C(=O)NCBr)c1 + water (O) ⇌ NC(=O)c1cccc(C(=O)NCBr)c1 | addition of water to the C≡N bond | -19.1 | -7.6 |
| N#Cc1cccc(C(=O)NCBr)c1 + ammonia (N) ⇌ N#Cc1cccc(C(=O)NCN)c1 + hydrogen bromide (Br) | exchange of bromine for amino | 0.7 | 1.1 |